## Reaction thermochemistry (calculated, isolated molecules, 298.15 K, ±0.6 kcal/mol)

| reaction | type | reaction enthalpy (kcal/mol) |
| --- | --- | --- |
| C=Cc1ccnnc1 + hydrogen ([H][H]) → CCc1ccnnc1 | hydrogenation of the C=C bond | -29.0 |
| C=Cc1ccnnc1 + nitric acid (O[N+](=O)[O-]) → C=Cc1ccnnc1[N+](=O)[O-] + water (O) | nitration of the aromatic ring with nitric acid | -23.6 |
| CCOc1ccsc1 + methane (C) → ethane (CC) + COc1ccsc1 | exchange of groups with methane | 5.9 |
| CCOc1ccsc1 + chlorine (ClCl) → CC(Cl)Oc1ccsc1 + hydrogen chloride (Cl) | chlorination of a saturated carbon | -32.4 |